Bonds broken and formed (computed, isolated molecules, 298.15 K, bond dissociation enthalpies in kcal/mol, ±0.5 kcal/mol)

COC(=O)CC(C)CN + F -> COC(=O)CC(C)CF + N: ΔH 2.2 kcal/mol
  broken: C-N in COC(=O)CC(C)CN 86.8, F-H in F 136.3
  formed: C-F in COC(=O)CC(C)CF 113.7, N-H in N 107.2

C=CCC(C)N + O -> C=C(O)CC(C)N + [H][H]: ΔH 9.7 kcal/mol
  broken: C-H in C=CCC(C)N 107.6, O-H in O 118.6
  formed: C-O in C=C(O)CC(C)N 112.4, H-H in [H][H] 104.1

COC(C)=NCCCO + Br -> CBr + CC(O)=NCCCO: ΔH -4.7 kcal/mol
  broken: C-O in COC(C)=NCCCO 73.1, Br-H in Br 87.2
  formed: C-Br in CBr 70.2, O-H in CC(O)=NCCCO 94.8

CSc1cncc(N)c1 + O -> CSc1cncc(O)c1 + N: ΔH 4.3 kcal/mol
  broken: C-N in CSc1cncc(N)c1 104.2, O-H in O 118.6
  formed: C-O in CSc1cncc(O)c1 111.3, N-H in N 107.2